# Tautomers, calculated (gas phase, 298.15 K, ±0.5 kcal/mol)

tautomer A: tautomer B | ΔH (A to B) (kcal/mol) | ΔG (A to B) (kcal/mol)
CC(=O)CC1CCCCC1 ((2-oxopropyl)cyclohexane): C=C(O)CC1CCCCC1 | 11.5 | 12.2
CC(=O)CC1CCCCC1 ((2-oxopropyl)cyclohexane): CC(O)=CC1CCCCC1 | 10.8 | 11.1